Isomers (calculated, isolated molecules, 298.15 K):

C5H7NO3 (±0.19 kcal/mol)

isomer: enthalpy above the lowest of these (kcal/mol)
- NC(=O)C/C(O)=C/C=O: 0.0
- NC(=O)C/C(O)=C\C=O: 5.2

C4H8N2O (±0.3 kcal/mol)

- N#CCC[C@@H](N)O: 0.0
- N#CC[C@@H](N)CO: 5.0
- N#C[C@@H](N)CCO: 8.0
- CO[C@@H](N)CC#N: 11.3
- [N-]=[N+]=CCCCO: 42.2

C7H14BF3N2O4S (±0.3 kcal/mol)

- CN(C)[C@@]1(NO)C[C@H](B(O)O)S[C@@H]1OC(F)(F)F: 0.0
- CN(C)[C@@]1(NO)C[C@@H](B(O)O)S[C@H]1OC(F)(F)F: 3.4
- CN(C)[C@@]1(NO)C[C@H](B(O)O)S[C@H]1OC(F)(F)F: 5.4
- CN(C)[C@@]1(NO)C[C@@H](B(O)O)S[C@@H]1OC(F)(F)F: 7.0

C13H19ClN4O4S (±1 kcal/mol)

- NC(=O)[C@@]1(Cl)CCC[C@H](NS(=O)(=O)c2ncccn2)C[C@@H]1CO: 0.0
- CN(CCl)[C@@H]1CN[C@H]([C@@H](O)c2ccccn2)S[C@]1(NO)C(=O)O: 38.2

C10H11N5O5S3 (±1 kcal/mol)

- CS(=O)(=O)c1nsnc1[C@@H](C=O)Cc1cnc(S(N)(=O)=O)cn1: 0.0
- NS(=O)(=O)c1ccnc(S(=O)(=O)N[C@@H]2CCOc3snnc32)c1: 12.0

C4H9F3O3Si (±0.5 kcal/mol)

- OCC[SiH2]OCOC(F)(F)F: 0.0
- CO[C@@](O)(C[SiH3])OC(F)(F)F: 23.9